# Computed proton affinities of C=CC(C)(C)CS (gas phase, 298.15 K, ±1.8 kJ/mol)

{"ion_formed": "C=CC(C)(C)C[SH2+]", "atom": "S", "proton_affinity_kj_per_mol": 819.4}